**Computed isomers (isolated molecules, 298.15 K)**

**C11H10N4O2 (±0.03 eV)**

{"isomer": "O=C(O)c1ccccc1NCc1nccnn1", "enthalpy_above_the_lowest_of_these_ev": 0.000}
{"isomer": "COc1ncnc(O[C@@H]2Nc3ccccc32)n1", "enthalpy_above_the_lowest_of_these_ev": 0.807}
{"isomer": "CC(=O)c1cnc(OCc2ccccn2)nn1", "enthalpy_above_the_lowest_of_these_ev": 0.870}
{"isomer": "O=C(Nc1ccccc1)[C@@H]1COc2nn[nH]c21", "enthalpy_above_the_lowest_of_these_ev": 1.071}
{"isomer": "C[C@@H](c1cccnc1)c1nccc([N+](=O)[O-])n1", "enthalpy_above_the_lowest_of_these_ev": 2.370}
{"isomer": "C#CONc1cc(NC(C)=O)cc2cn[nH]c12", "enthalpy_above_the_lowest_of_these_ev": 3.349}

**C13H20N6O3S (±0.014 eV)**

{"isomer": "CO[C@@H]1CCCCN(C[C@@H](Cc2nnon2)Oc2cnsn2)C1", "enthalpy_above_the_lowest_of_these_ev": 0.000}
{"isomer": "CO[C@@H]1CCCCN(C[C@H](Cc2nnon2)Oc2cnsn2)C1", "enthalpy_above_the_lowest_of_these_ev": 0.028}